Enthalpies of isomers (computed, isolated molecules, 298.15 K):

C9H10O2 (±2 kJ/mol):

isomer                     relative enthalpy (kJ/mol)
C=C[C@@H](C=O)Cc1ccco1     0
C#CCCC(=O)/C=C/C(C)=O      77
C=CC[C@@H]1O[C@H]1c1ccco1  88
C(=C\[C@@H]1CO1)/Cc1ccco1  89

C4H6F2S (±0.7 kJ/mol):

isomer        relative enthalpy (kJ/mol)
FC(F)C/C=C\S  0
FC(F)C/C=C/S  1

C7H11FOS (±1.9 kJ/mol):

isomer                 relative enthalpy (kJ/mol)
O=C(CCF)SCC1CC1        0
C=CO[C@@H](/C=C/CF)SC  94
C=C(CO/C=C/CF)SC       98
C=C(CF)CO/C=C/SC       98
C=C[C@@H](CF)S/C=C/OC  102

C13H16OS (±1 kJ/mol):

isomer                     relative enthalpy (kJ/mol)
C=C(CO/C=C/C1CCC1)c1cccs1  0
C=C(CO/C=C\C1CCC1)c1cccs1  3

C17H17NS (±3 kJ/mol):

isomer                               relative enthalpy (kJ/mol)
CCc1ccccc1CCc1csc2ccncc12            0
CC(C)(C)c1cccc(Sc2ccccc2C#N)c1       32
N[C@@H]1CCCS[C@H]1C#Cc1cccc2ccccc12  130

C5H10O3S (±0.8 kJ/mol):

isomer                   relative enthalpy (kJ/mol)
CS[C@@H]1CO[C@H](OO)C1   0
CS[C@@H]1CO[C@@H](OO)C1  1

C13H19N7O3S (±1.4 kJ/mol):

isomer                                                     relative enthalpy (kJ/mol)
C=CCN(c1ccn[nH]1)[C@@H](C#N)NC(=O)[C@]1(S(C)(=O)=O)CNCN1   0
C=CCN(c1ccn[nH]1)[C@@H](C#N)NC(=O)[C@@]1(S(C)(=O)=O)CNCN1  14

C9H17N3O (±1 kJ/mol):

isomer                                      relative enthalpy (kJ/mol)
CC(=O)[C@@H]1C[C@@H](N)[C@H]2NCC[C@H]2N1    0
CC(=O)[C@@H]1C[C@@H](N)[C@@H]2NCC[C@@H]2N1  3
CC(=O)[C@@H]1C[C@@H](N)[C@H]2NCC[C@@H]2N1   6
CC(=O)[C@@H]1C[C@@H](N)[C@@H]2NCC[C@H]2N1   6